Reaction thermochemistry, computed (isolated molecules, 298.15 K, from a machine-learned potential, ±0.8 kcal/mol)

reaction	type	heat of reaction (kcal/mol)	ΔG (kcal/mol)
NN1CC(Cc2ccccc2)CC1=O + ClCl -> NN1CC(Cc2ccccc2Cl)CC1=O + Cl	chlorination of the aromatic ring	-30.0	-29.1